**Conformers (computed, gas phase, atoms numbered as in the SMILES, hydrogens last, ±0.4 kJ/mol)**

C#CCc1cccc(/C=C\Cl)c1

conformer  shape                                relative energy (kJ/mol)
1          C2-C3-C4-C5 79°; C7-C8-C9-C10 163°   0.00
2          C2-C3-C4-C5 101°; C7-C8-C9-C10 19°   0.31
3          C2-C3-C4-C5 99°; C7-C8-C9-C10 -161°  0.41
4          C2-C3-C4-C5 86°; C7-C8-C9-C10 -19°   0.56

C#C[C@@H]1CC[C@@H](OCN(C(=O)c2ccccc2)c2cnco2)C1

conformer  shape                                                                                              relative energy (kJ/mol)
1          C5-C6-O7-C8 -74°; C6-O7-C8-N9 -69°; O7-C8-N9-C10 103°; C8-N9-C10-O11 -5°; N9-C10-C12-C13 -40°      0.00
2          C5-C6-O7-C8 -71°; C6-O7-C8-N9 -68°; O7-C8-N9-C10 105°; C8-N9-C10-O11 10°; N9-C10-C12-C13 42°       2.07
3          C5-C6-O7-C8 -150°; C6-O7-C8-N9 -75°; O7-C8-N9-C10 102°; C8-N9-C10-O11 8°; N9-C10-C12-C13 43°       2.44
4          C5-C6-O7-C8 -156°; C6-O7-C8-N9 -80°; O7-C8-N9-C10 -90°; C8-N9-C10-O11 -177°; N9-C10-C12-C13 -135°  12.74
5          C5-C6-O7-C8 -174°; C6-O7-C8-N9 75°; O7-C8-N9-C10 89°; C8-N9-C10-O11 177°; N9-C10-C12-C13 133°      13.46

C#C[C@@H]1CC[C@H](OCN(C(=O)c2ccccc2)c2cnco2)C1

conformer  shape                                                                                           relative energy (kJ/mol)
1          C5-C6-O7-C8 172°; C6-O7-C8-N9 -71°; O7-C8-N9-C10 103°; C8-N9-C10-O11 -6°; N9-C10-C12-C13 143°   0.00
2          C5-C6-O7-C8 90°; C6-O7-C8-N9 -76°; O7-C8-N9-C10 100°; C8-N9-C10-O11 -7°; N9-C10-C12-C13 142°    0.41
3          C5-C6-O7-C8 175°; C6-O7-C8-N9 -73°; O7-C8-N9-C10 96°; C8-N9-C10-O11 -153°; N9-C10-C12-C13 46°   6.31
4          C5-C6-O7-C8 171°; C6-O7-C8-N9 166°; O7-C8-N9-C10 103°; C8-N9-C10-O11 169°; N9-C10-C12-C13 -46°  8.10
5          C5-C6-O7-C8 77°; C6-O7-C8-N9 171°; O7-C8-N9-C10 103°; C8-N9-C10-O11 167°; N9-C10-C12-C13 -49°   8.98

CO[C@@](C)(O)c1ccc([N+](=O)[O-])cc1

conformer  shape                                                                      relative energy (kJ/mol)
1          C1-O2-C3-C4 -179°; O2-C3-O5-H21 -65°; O2-C3-C6-C7 -138°; C8-C9-N10-O11 0°  0.00
2          C1-O2-C3-C4 -53°; O2-C3-O5-H21 60°; O2-C3-C6-C7 24°; C8-C9-N10-O11 1°      3.28
3          C1-O2-C3-C4 -65°; O2-C3-O5-H21 -93°; O2-C3-C6-C7 39°; C8-C9-N10-O11 0°     15.69
4          C1-O2-C3-C4 61°; O2-C3-O5-H21 -49°; O2-C3-C6-C7 126°; C8-C9-N10-O11 1°     17.79

C=C[C@@H]1C[C@@H](C2CC2)CC[C@@H]1Br

conformer  shape                                                                                             relative energy (kJ/mol)
1          C1-C2-C3-C4 -16°; C4-C5-C6-C7 -83°; C2 on C3 axial; C6 on C5 equatorial; Br12 on C11 equatorial   0.00
2          C1-C2-C3-C4 -112°; C4-C5-C6-C7 -83°; C2 on C3 axial; C6 on C5 equatorial; Br12 on C11 equatorial  0.24
3          C1-C2-C3-C4 137°; C4-C5-C6-C7 -81°; C2 on C3 equatorial; C6 on C5 axial; Br12 on C11 axial        5.41
4          C1-C2-C3-C4 -112°; C4-C5-C6-C7 152°; C2 on C3 axial; C6 on C5 equatorial; Br12 on C11 equatorial  7.62
5          C1-C2-C3-C4 -15°; C4-C5-C6-C7 150°; C2 on C3 axial; C6 on C5 equatorial; Br12 on C11 equatorial   7.76

C=C[C@@H]1C[C@H](C2CC2)CC[C@H]1Br

conformer  shape                                                                                                  relative energy (kJ/mol)
1          C1-C2-C3-C4 -113°; C4-C5-C6-C7 83°; C2 on C3 equatorial; C6 on C5 equatorial; Br12 on C11 equatorial   0.00
2          C1-C2-C3-C4 6°; C4-C5-C6-C7 154°; C2 on C3 equatorial; C6 on C5 equatorial; Br12 on C11 equatorial     1.18
3          C1-C2-C3-C4 109°; C4-C5-C6-C7 83°; C2 on C3 equatorial; C6 on C5 equatorial; Br12 on C11 equatorial    5.14
4          C1-C2-C3-C4 -112°; C4-C5-C6-C7 -46°; C2 on C3 equatorial; C6 on C5 equatorial; Br12 on C11 equatorial  7.16
5          C1-C2-C3-C4 5°; C4-C5-C6-C7 29°; C2 on C3 equatorial; C6 on C5 equatorial; Br12 on C11 equatorial      8.39